## Computed proton affinities of OCC[SiH2]Cc1ccccc1 (gas phase, 298.15 K, machine-learned potential, ±0.5 kcal/mol)

ion formed	atom	proton affinity (kcal/mol)
[OH2+]CC[SiH2]Cc1ccccc1	O	203.1